# Vibrations, computed (gas phase, harmonic)

## COc1ccccc1CCc1cnncn1, C12H13N3O

Frequencies (harmonic, cm-1): 32, 59, 71, 96, 110, 117, 199, 234, 254, 292, 328, 353, 361, 381, 476, 497, 514, 533, 567, 595, 613, 679, 745, 757, 766, 804, 823, 833, 865, 905, 944, 957, 965, 985, 990, 1001, 1024, 1062, 1069, 1078, 1130, 1147, 1178, 1184, 1185, 1204, 1217, 1227, 1258, 1285, 1309, 1321, 1336, 1345, 1365, 1382, 1473, 1477, 1486, 1491, 1497, 1504, 1516, 1537, 1574, 1601, 1636, 1652, 3024, 3054, 3060, 3098, 3113, 3121, 3158, 3166, 3187, 3191, 3200, 3208, 3224
Zero-point energy: 617.6 kJ/mol
Entropy at 298.15 K (vibrations below 60 cm^-1 counted as 60): 486.4 J/(mol K)
Rotational constants (GHz): 0.950, 0.451, 0.384

## CP(C)n1nnc(CSc2nnsn2)n1, C5H8N7PS2

Frequencies (harmonic, cm-1): 7, 18, 44, 56, 66, 106, 131, 191, 193, 209, 240, 257, 274, 304, 338, 376, 413, 455, 470, 543, 627, 679, 698, 710, 718, 729, 764, 797, 811, 840, 860, 885, 891, 911, 982, 984, 1028, 1095, 1144, 1173, 1182, 1229, 1269, 1287, 1294, 1318, 1333, 1416, 1424, 1456, 1456, 1467, 1469, 1484, 1536, 3035, 3038, 3098, 3127, 3129, 3139, 3144, 3164
Zero-point energy: 403.8 kJ/mol
Entropy at 298.15 K (vibrations below 60 cm^-1 counted as 60): 528.6 J/(mol K)
Rotational constants (GHz): 0.612, 0.346, 0.252

## C(/C=C\C1CC1)=C/Cc1ccccc1, C14H16

Frequencies (harmonic, cm-1): 16, 22, 39, 54, 125, 128, 183, 231, 268, 316, 346, 398, 411, 468, 509, 527, 605, 628, 671, 710, 741, 755, 776, 800, 829, 844, 859, 860, 914, 923, 939, 960, 975, 988, 992, 1004, 1005, 1019, 1050, 1052, 1077, 1087, 1103, 1127, 1171, 1180, 1200, 1205, 1216, 1223, 1227, 1274, 1296, 1308, 1338, 1351, 1366, 1409, 1474, 1483, 1485, 1494, 1512, 1532, 1632, 1648, 1654, 1701, 3047, 3093, 3136, 3145, 3150, 3153, 3170, 3171, 3175, 3180, 3185, 3194, 3198, 3206, 3232, 3246
Zero-point energy: 678.2 kJ/mol
Entropy at 298.15 K (vibrations below 60 cm^-1 counted as 60): 481.5 J/(mol K)
Rotational constants (GHz): 1.957, 0.239, 0.222

## C(=C/Cc1ccccc1)/C=C/C1CC1, C14H16

Frequencies (harmonic, cm-1): 8, 16, 46, 89, 95, 157, 171, 190, 257, 329, 370, 399, 409, 423, 473, 481, 586, 627, 648, 708, 740, 741, 781, 827, 832, 851, 858, 877, 909, 923, 959, 965, 974, 986, 996, 1004, 1004, 1019, 1050, 1051, 1075, 1098, 1125, 1131, 1171, 1186, 1199, 1204, 1218, 1221, 1236, 1257, 1290, 1312, 1331, 1342, 1366, 1389, 1447, 1474, 1484, 1492, 1513, 1532, 1632, 1652, 1659, 1705, 3035, 3073, 3122, 3144, 3146, 3149, 3157, 3164, 3172, 3175, 3177, 3186, 3194, 3206, 3231, 3245
Zero-point energy: 676.8 kJ/mol
Entropy at 298.15 K (vibrations below 60 cm^-1 counted as 60): 482.2 J/(mol K)
Rotational constants (GHz): 1.034, 0.335, 0.287

## CP(C)[C@H]1CC[C@H](NC(=O)[C@H]2CC[C@H](S(C)(=O)=O)CSC2)NC1, C15H29N2O3PS2

Frequencies (harmonic, cm-1): 12, 20, 31, 39, 47, 56, 78, 83, 105, 135, 149, 164, 177, 189, 196, 205, 214, 222, 225, 237, 250, 253, 266, 278, 284, 314, 320, 348, 368, 370, 386, 408, 429, 435, 476, 489, 507, 531, 540, 546, 602, 667, 684, 701, 721, 726, 754, 768, 772, 811, 818, 821, 836, 855, 870, 879, 891, 907, 911, 919, 953, 961, 965, 967, 970, 996, 1012, 1034, 1041, 1060, 1073, 1120, 1122, 1128, 1138, 1151, 1158, 1159, 1189, 1208, 1213, 1222, 1234, 1255, 1268, 1278, 1289, 1296, 1306, 1314, 1319, 1324, 1326, 1331, 1345, 1351, 1361, 1364, 1370, 1371, 1382, 1386, 1400, 1403, 1422, 1460, 1462, 1463, 1465, 1470, 1475, 1478, 1482, 1484, 1494, 1495, 1500, 1503, 1508, 1560, 1730, 2954, 2966, 3011, 3022, 3027, 3029, 3029, 3032, 3038, 3048, 3048, 3051, 3063, 3063, 3081, 3087, 3092, 3093, 3100, 3108, 3117, 3118, 3123, 3124, 3124, 3166, 3178, 3500, 3572
Zero-point energy: 1165.3 kJ/mol
Entropy at 298.15 K (vibrations below 60 cm^-1 counted as 60): 714.7 J/(mol K)
Rotational constants (GHz): 0.474, 0.067, 0.065